Conformers, computed (isolated molecules, atoms numbered as in the SMILES, hydrogens last, from a machine-learned potential, ±0.1 kcal/mol)

**CC(=O)Oc1cscc1Cl**

| conformer | shape | relative energy (kcal/mol) |
| --- | --- | --- |
| 1 | C1-C2-O4-C5 179°; C2-O4-C5-C6 7° | 0.00 |
| 2 | C1-C2-O4-C5 176°; C2-O4-C5-C6 108° | 0.35 |
| 3 | C1-C2-O4-C5 5°; C2-O4-C5-C6 -104° | 4.15 |

**CC(=O)Oc1cscc1F**

| conformer | shape | relative energy (kcal/mol) |
| --- | --- | --- |
| 1 | C1-C2-O4-C5 178°; C2-O4-C5-C6 -3° | 0.00 |
| 2 | C1-C2-O4-C5 -177°; C2-O4-C5-C6 -116° | 0.36 |
| 3 | C1-C2-O4-C5 -5°; C2-O4-C5-C6 110° | 4.39 |

**CC(=O)Oc1cscc1N(C)C**

| conformer | shape | relative energy (kcal/mol) |
| --- | --- | --- |
| 1 | C1-C2-O4-C5 173°; C2-O4-C5-C6 100°; C8-C9-N10-C11 118° | 0.00 |
| 2 | C1-C2-O4-C5 177°; C2-O4-C5-C6 0°; C8-C9-N10-C11 120° | 0.05 |
| 3 | C1-C2-O4-C5 -12°; C2-O4-C5-C6 108°; C8-C9-N10-C11 -7° | 1.51 |

**CC(=O)Oc1cscc1OC(C)=O**

| conformer | shape | relative energy (kcal/mol) |
| --- | --- | --- |
| 1 | C1-C2-O4-C5 174°; C2-O4-C5-C6 17°; C8-C9-O10-C11 -117°; C9-O10-C11-C12 -175° | 0.00 |
| 2 | C1-C2-O4-C5 176°; C2-O4-C5-C6 8°; C8-C9-O10-C11 -114°; C9-O10-C11-C12 -175° | 0.01 |
| 3 | C1-C2-O4-C5 178°; C2-O4-C5-C6 -5°; C8-C9-O10-C11 5°; C9-O10-C11-C12 -178° | 0.52 |
| 4 | C1-C2-O4-C5 173°; C2-O4-C5-C6 138°; C8-C9-O10-C11 137°; C9-O10-C11-C12 174° | 1.06 |
| 5 | C1-C2-O4-C5 -7°; C2-O4-C5-C6 76°; C8-C9-O10-C11 -120°; C9-O10-C11-C12 -173° | 3.01 |